**Reaction enthalpies from bond strengths (calculated, gas phase, 298.15 K, bond dissociation enthalpies in kcal/mol, ±0.5 kcal/mol)**

CC(=O)N1CCC(C=O)CC1 + chloromethane (CCl) → CC(=O)C1CCN(C(C)=O)CC1 + hydrogen chloride (Cl); broken C-H in CC(=O)N1CCC(C=O)CC1 89.6, C-Cl in chloromethane (CCl) 83.6; formed C-C in CC(=O)C1CCN(C(C)=O)CC1 84.5, H-Cl in hydrogen chloride (Cl) 103.0; ΔH 173.2 - 187.5 = -14.3 kcal/mol

CC(=O)N1CCC(CO)CC1 + chloromethane (CCl) → acetone (CC(C)=O) + OCC1CCN(Cl)CC1; broken C-N in CC(=O)N1CCC(CO)CC1 91.4, C-Cl in chloromethane (CCl) 83.6; formed C-C in acetone (CC(C)=O) 84.2, N-Cl in OCC1CCN(Cl)CC1 58.2; ΔH 175.0 - 142.4 = 32.6 kcal/mol

CC(=O)N1CCC(Cl)CC1 + hydrogen fluoride (F) → fluoromethane (CF) + O=CN1CCC(Cl)CC1; broken C-C in CC(=O)N1CCC(Cl)CC1 86.0, F-H in hydrogen fluoride (F) 136.3; formed C-F in fluoromethane (CF) 110.3, C-H in O=CN1CCC(Cl)CC1 94.3; ΔH 222.3 - 204.6 = 17.7 kcal/mol

CC(=O)N1CCC(S)CC1 + water (O) → acetic acid (CC(=O)O) + SC1CCNCC1; broken C-N in CC(=O)N1CCC(S)CC1 91.4, O-H in water (O) 118.6; formed C-O in acetic acid (CC(=O)O) 109.3, N-H in SC1CCNCC1 95.7; ΔH 210.0 - 205.0 = 5.0 kcal/mol

CC(=O)N1CCCCC1 + hydrogen bromide (Br) → CC(=O)Br + piperidine (C1CCNCC1); broken C-N in CC(=O)N1CCCCC1 91.3, Br-H in hydrogen bromide (Br) 87.2; formed C-Br in CC(=O)Br 69.3, N-H in piperidine (C1CCNCC1) 95.1; ΔH 178.5 - 164.4 = 14.1 kcal/mol